**Enthalpies of homolysis (computed, gas phase, 298.15 K, some bonds left out, from a machine-learned potential, ±0.03 eV)**

**CC(C)c1cccc(OC(=O)c2ncno2)c1**

bond	radicals formed	enthalpy of homolysis (eV)
C-C	[CH3] (methyl radical) + C[CH]c1cccc(OC(=O)c2ncno2)c1	3.330
C-C	C[CH]C (isopropyl radical) + O=C(Oc1c[c]ccc1)c1ncno1	4.411
C-O	CC(C)c1c[c]ccc1 + [O]C(=O)c1ncno1	4.481
C-O	CC(C)c1cccc([O])c1 + O=[C]c1ncno1	3.345
C-C	CC(C)c1cccc(O[C]=O)c1 + [c]1ncno1	4.550
C-H	[CH2]C(C)c1cccc(OC(=O)c2ncno2)c1 + [H] (hydrogen atom)	4.406
C-H	C[C](C)c1cccc(OC(=O)c2ncno2)c1 + [H] (hydrogen atom)	3.768
C-H	CC(C)c1[c]ccc(OC(=O)c2ncno2)c1 + [H] (hydrogen atom)	4.899
C-H	CC(C)c1c[c]cc(OC(=O)c2ncno2)c1 + [H] (hydrogen atom)	4.902
C-H	CC(C)c1cc[c]c(OC(=O)c2ncno2)c1 + [H] (hydrogen atom)	4.960
C-H	CC(C)c1cccc(OC(=O)c2n[c]no2)c1 + [H] (hydrogen atom)	5.179
C-H	CC(C)c1[c]c(OC(=O)c2ncno2)ccc1 + [H] (hydrogen atom)	4.897

**CC(C)c1cccc2cc3c(c(CCO)c12)NCN3CNC1CC1**

bond	radicals formed	enthalpy of homolysis (eV)
C-C	[CH3] (methyl radical) + C[CH]c1cccc2cc3c(c(CCO)c12)NCN3CNC1CC1	3.167
C-C	C[CH]C (isopropyl radical) + OCCc1c2c(cc3ccc[c]c13)N(CNC1CC1)CN2	3.866
C-C	CC(C)c1cccc2cc3c([c]c12)NCN3CNC1CC1 + [CH2]CO	4.197
C-C	[CH2]c1c2c(cc3cccc(C(C)C)c13)N(CNC1CC1)CN2 + [CH2]O	3.162
C-O	[CH2]Cc1c2c(cc3cccc(C(C)C)c13)N(CNC1CC1)CN2 + [OH] (hydroxyl radical)	4.118
C-N	CC(C)c1cccc2cc3c(c(CCO)c12)NC[N]3 + [CH2]NC1CC1	2.581
C-N	[CH2]N1CNc2c1cc1cccc(C(C)C)c1c2CCO + [NH]C1CC1	3.093
C-N	CC(C)c1cccc2cc3c(c(CCO)c12)NCN3C[NH] + [CH]1CC1	4.079
C-H	[CH2]C(C)c1cccc2cc3c(c(CCO)c12)NCN3CNC1CC1 + [H] (hydrogen atom)	4.364
C-H	C[C](C)c1cccc2cc3c(c(CCO)c12)NCN3CNC1CC1 + [H] (hydrogen atom)	3.759
C-H	CC(C)c1[c]ccc2cc3c(c(CCO)c12)NCN3CNC1CC1 + [H] (hydrogen atom)	4.768
C-H	CC(C)c1c[c]cc2cc3c(c(CCO)c12)NCN3CNC1CC1 + [H] (hydrogen atom)	4.885
C-H	CC(C)c1cc[c]c2cc3c(c(CCO)c12)NCN3CNC1CC1 + [H] (hydrogen atom)	4.877
C-H	CC(C)c1cccc2[c]c3c(c(CCO)c12)NCN3CNC1CC1 + [H] (hydrogen atom)	4.924
C-H	CC(C)c1cccc2cc3c(c([CH]CO)c12)NCN3CNC1CC1 + [H] (hydrogen atom)	3.940
C-H	CC(C)c1cccc2cc3c(c(C[CH]O)c12)NCN3CNC1CC1 + [H] (hydrogen atom)	4.132
N-H	CC(C)c1cccc2cc3c(c(CCO)c12)[N]CN3CNC1CC1 + [H] (hydrogen atom)	3.464
C-H	CC(C)c1cccc2cc3c(c(CCO)c12)N[CH]N3CNC1CC1 + [H] (hydrogen atom)	3.608
C-H	CC(C)c1cccc2cc3c(c(CCO)c12)NCN3[CH]NC1CC1 + [H] (hydrogen atom)	3.977
N-H	CC(C)c1cccc2cc3c(c(CCO)c12)NCN3C[N]C1CC1 + [H] (hydrogen atom)	3.997
C-H	CC(C)c1cccc2cc3c(c(CCO)c12)NCN3CN[C]1CC1 + [H] (hydrogen atom)	4.255
C-H	CC(C)c1cccc2cc3c(c(CCO)c12)NCN3CNC1[CH]C1 + [H] (hydrogen atom)	4.741

**CC(C)c1ccccc1C(=O)Nc1nnns1**

bond	radicals formed	enthalpy of homolysis (eV)
C-C	[CH3] (methyl radical) + C[CH]c1ccccc1C(=O)Nc1nnns1	3.316
C-C	C[CH]C (isopropyl radical) + O=C(Nc1nnns1)c1[c]cccc1	4.226
C-C	CC(C)c1[c]cccc1 + O=[C]Nc1nnns1	4.501
C-N	CC(C)c1ccccc1[C]=O + [NH]c1nnns1	3.882
C-N	CC(C)c1ccccc1C([NH])=O + [c]1nnns1	5.104
C-H	[CH2]C(C)c1ccccc1C(=O)Nc1nnns1 + [H] (hydrogen atom)	4.391
C-H	C[C](C)c1ccccc1C(=O)Nc1nnns1 + [H] (hydrogen atom)	3.805
C-H	CC(C)c1[c]cccc1C(=O)Nc1nnns1 + [H] (hydrogen atom)	4.854
C-H	CC(C)c1c[c]ccc1C(=O)Nc1nnns1 + [H] (hydrogen atom)	4.890
C-H	CC(C)c1cc[c]cc1C(=O)Nc1nnns1 + [H] (hydrogen atom)	4.925
C-H	CC(C)c1ccc[c]c1C(=O)Nc1nnns1 + [H] (hydrogen atom)	4.824
N-H	CC(C)c1ccccc1C(=O)[N]c1nnns1 + [H] (hydrogen atom)	4.529

**CC(C)c1ccccc1OC1CCCCC1O**

bond	radicals formed	enthalpy of homolysis (eV)
C-C	[CH3] (methyl radical) + C[CH]c1ccccc1OC1CCCCC1O	3.296
C-C	C[CH]C (isopropyl radical) + OC1CCCCC1Oc1[c]cccc1	4.370
C-O	CC(C)c1[c]cccc1 + [O]C1CCCCC1O	4.387
C-O	CC(C)c1ccccc1[O] + OC1[CH]CCCC1	2.966
C-O	CC(C)c1ccccc1OC1[CH]CCCC1 + [OH] (hydroxyl radical)	4.231
C-H	[CH2]C(C)c1ccccc1OC1CCCCC1O + [H] (hydrogen atom)	4.399
C-H	C[C](C)c1ccccc1OC1CCCCC1O + [H] (hydrogen atom)	3.885
C-H	CC(C)c1[c]cccc1OC1CCCCC1O + [H] (hydrogen atom)	4.836
C-H	CC(C)c1c[c]ccc1OC1CCCCC1O + [H] (hydrogen atom)	4.915
C-H	CC(C)c1cc[c]cc1OC1CCCCC1O + [H] (hydrogen atom)	4.885
C-H	CC(C)c1ccc[c]c1OC1CCCCC1O + [H] (hydrogen atom)	4.840
C-H	CC(C)c1ccccc1O[C]1CCCCC1O + [H] (hydrogen atom)	4.212
C-H	CC(C)c1ccccc1OC1[CH]CCCC1O + [H] (hydrogen atom)	4.314
C-H	CC(C)c1ccccc1OC1C[CH]CCC1O + [H] (hydrogen atom)	4.299
C-H	CC(C)c1ccccc1OC1CC[CH]CC1O + [H] (hydrogen atom)	4.303
C-H	CC(C)c1ccccc1OC1CCC[CH]C1O + [H] (hydrogen atom)	4.372
C-H	CC(C)c1ccccc1OC1CCCC[C]1O + [H] (hydrogen atom)	4.116
O-H	CC(C)c1ccccc1OC1CCCCC1[O] + [H] (hydrogen atom)	4.675

**CC(C)c1ccn(C#N)c1**

bond	radicals formed	enthalpy of homolysis (eV)
C-C	[CH3] (methyl radical) + C[CH]c1ccn(C#N)c1	3.357
C-C	C[CH]C (isopropyl radical) + N#Cn1c[c]cc1	4.700
C-N	CC(C)C1=C[N]C=C1 + [C]#N	4.382
C-H	[CH2]C(C)c1ccn(C#N)c1 + [H] (hydrogen atom)	4.421
C-H	C[C](C)c1ccn(C#N)c1 + [H] (hydrogen atom)	3.754
C-H	CC(C)c1[c]cn(C#N)c1 + [H] (hydrogen atom)	5.180
C-H	CC(C)c1c[c]n(C#N)c1 + [H] (hydrogen atom)	5.265
C-H	CC(C)c1[c]n(C#N)cc1 + [H] (hydrogen atom)	5.281

**CC(C)c1ccnn1C=O**

bond	radicals formed	enthalpy of homolysis (eV)
C-C	C[CH]C (isopropyl radical) + O=Cn1[c]ccn1	4.825
C-N	CC(C)C1=CC=N[N]1 + [CH]=O (formyl radical)	4.169
C-H	[CH2]C(C)c1ccnn1C=O + [H] (hydrogen atom)	4.432
C-H	C[C](C)c1ccnn1C=O + [H] (hydrogen atom)	3.862
C-H	CC(C)c1[c]cnn1C=O + [H] (hydrogen atom)	5.200
C-H	CC(C)c1c[c]nn1C=O + [H] (hydrogen atom)	5.059
C-H	CC(C)c1ccnn1[C]=O + [H] (hydrogen atom)	4.254